Calculated positions (nm), molecules relaxed and distorted. Atoms in the order of the SMILES, hydrogens last

CC(=O)O[C@H]1N[C@@H]1[S@@](C)=O

132.0 kJ/mol higher:
{"atoms": ["C", "C", "O", "O", "C", "N", "C", "S", "C", "O", "H", "H", "H", "H", "H", "H", "H", "H", "H"],
 "positions": [[-0.1412, 0.1104, 0.2703], [-0.0778, 0.0367, 0.1708], [0.0197, -0.0387, 0.1689], [-0.1402, 0.0751, 0.0462], [-0.0944, -0.0007, -0.0656], [-0.111, 0.066, -0.1948], [0.0331, 0.0484, -0.1421], [0.1413, -0.0639, -0.2325], [0.2218, -0.1161, -0.0808], [0.0369, -0.1682, -0.2677], [-0.0794, 0.1047, 0.3722], [-0.2422, 0.0801, 0.2992], [-0.1493, 0.2221, 0.2464], [-0.0962, -0.1058, -0.0624], [-0.1255, -0.0141, -0.2654], [0.0722, 0.1528, -0.117], [0.1552, -0.1513, -0.0076], [0.2874, -0.0314, -0.0369], [0.2901, -0.1972, -0.1096]]}

Relaxed:
{"atoms": ["C", "C", "O", "O", "C", "N", "C", "S", "C", "O", "H", "H", "H", "H", "H", "H", "H", "H", "H"],
 "positions": [[-0.1393, 0.1171, 0.2754], [-0.0763, 0.0407, 0.1632], [0.0158, -0.0363, 0.1731], [-0.1368, 0.0686, 0.0457], [-0.0852, -0.0023, -0.0642], [-0.1111, 0.0617, -0.1901], [0.0267, 0.0543, -0.1408], [0.1337, -0.0626, -0.2268], [0.223, -0.1179, -0.0815], [0.0416, -0.172, -0.2678], [-0.0802, 0.1043, 0.3652], [-0.2401, 0.0795, 0.292], [-0.1472, 0.2223, 0.2491], [-0.095, -0.1097, -0.0568], [-0.125, -0.0113, -0.2599], [0.0724, 0.1482, -0.1125], [0.1523, -0.1536, -0.007], [0.2806, -0.0342, -0.0423], [0.2899, -0.197, -0.1143]]}

N#Cc1ccc(/C=C\OCC(F)(F)F)cc1

Relaxed:
{"atoms": ["N", "C", "C", "C", "C", "C", "C", "C", "O", "C", "C", "F", "F", "F", "C", "C", "H", "H", "H", "H", "H", "H", "H", "H"],
 "positions": [[-0.3256, -0.3576, -0.3503], [-0.2793, -0.2905, -0.2679], [-0.2219, -0.2079, -0.1658], [-0.0897, -0.1647, -0.1768], [-0.0337, -0.0853, -0.078], [-0.1088, -0.0471, 0.0341], [-0.0574, 0.0366, 0.1421], [0.0658, 0.0855, 0.1605], [0.1701, 0.0596, 0.0765], [0.2886, 0.1301, 0.1027], [0.2891, 0.2644, 0.0325], [0.4054, 0.3262, 0.0552], [0.1912, 0.3435, 0.0771], [0.2741, 0.2515, -0.099], [-0.2416, -0.0911, 0.0431], [-0.2982, -0.1706, -0.055], [-0.0311, -0.1937, -0.2629], [0.0685, -0.0526, -0.0879], [-0.1281, 0.0634, 0.2194], [0.089, 0.1476, 0.246], [0.3713, 0.0716, 0.0633], [0.3034, 0.1473, 0.2093], [-0.3009, -0.0623, 0.1289], [-0.4005, -0.204, -0.0466]]}

712.1 kJ/mol higher:
{"atoms": ["N", "C", "C", "C", "C", "C", "C", "C", "O", "C", "C", "F", "F", "F", "C", "C", "H", "H", "H", "H", "H", "H", "H", "H"],
 "positions": [[-0.3381, -0.3633, -0.3507], [-0.278, -0.2919, -0.2607], [-0.2227, -0.2019, -0.1507], [-0.0851, -0.1673, -0.1819], [-0.0231, -0.0765, -0.0747], [-0.1023, -0.05, 0.0277], [-0.0657, 0.0376, 0.1366], [0.0786, 0.0913, 0.1713], [0.1679, 0.0587, 0.0737], [0.2838, 0.1202, 0.095], [0.2884, 0.2753, 0.0458], [0.4169, 0.315, 0.0631], [0.1819, 0.3379, 0.0708], [0.2754, 0.2467, -0.104], [-0.237, -0.0968, 0.0513], [-0.2961, -0.1645, -0.0605], [-0.0313, -0.2013, -0.2638], [0.0755, -0.0583, -0.099], [-0.142, 0.071, 0.2193], [0.0867, 0.1438, 0.2594], [0.37, 0.0562, 0.0553], [0.3051, 0.1455, 0.2118], [-0.2942, -0.0601, 0.1127], [-0.4051, -0.2031, -0.044]]}

O=CN(CCCl)CC(F)F

Relaxed:
{"atoms": ["O", "C", "N", "C", "C", "Cl", "C", "C", "F", "F", "H", "H", "H", "H", "H", "H", "H", "H"],
 "positions": [[-0.0796, 0.2155, -0.14], [-0.0292, 0.1791, -0.0358], [-0.0076, 0.0487, -0.0038], [0.0521, 0.0103, 0.1221], [0.1974, -0.0314, 0.11], [0.2984, 0.1042, 0.0543], [-0.0418, -0.0518, -0.1018], [-0.1884, -0.0874, -0.0942], [-0.2159, -0.1407, 0.0282], [-0.2157, -0.1827, -0.1865], [0.0032, 0.2484, 0.043], [0.0442, 0.0945, 0.1906], [-0.0045, -0.0727, 0.1648], [0.2105, -0.1122, 0.0384], [0.2358, -0.0631, 0.2066], [-0.0207, -0.0138, -0.2015], [0.0161, -0.1423, -0.0843], [-0.2543, -0.0025, -0.1101]]}

98.2 kJ/mol higher:
{"atoms": ["O", "C", "N", "C", "C", "Cl", "C", "C", "F", "F", "H", "H", "H", "H", "H", "H", "H", "H"],
 "positions": [[-0.0805, 0.22, -0.1364], [-0.0253, 0.1787, -0.031], [-0.0019, 0.0552, -0.0002], [0.0562, 0.0121, 0.1231], [0.196, -0.0321, 0.104], [0.2921, 0.1055, 0.051], [-0.045, -0.0526, -0.1014], [-0.1896, -0.0824, -0.0939], [-0.2129, -0.1352, 0.0253], [-0.2159, -0.1836, -0.1888], [-0.0036, 0.2514, 0.0495], [0.036, 0.0971, 0.1839], [-0.0078, -0.0712, 0.1664], [0.2119, -0.1044, 0.0377], [0.241, -0.0638, 0.205], [-0.0209, -0.0157, -0.2031], [0.0208, -0.1444, -0.0901], [-0.2573, -0.0057, -0.1063]]}

C#C[C@H]1C(=O)N[C@@H]1OC(C)=O

380.1 kJ/mol higher:
{"atoms": ["C", "C", "C", "C", "O", "N", "C", "O", "C", "C", "O", "H", "H", "H", "H", "H", "H", "H"],
 "positions": [[-0.0101, -0.0012, -0.3858], [-0.042, -0.0375, -0.2647], [-0.0511, -0.0654, -0.1381], [0.0095, -0.2131, -0.0939], [0.0011, -0.3189, -0.1201], [0.0847, -0.1543, 0.0159], [0.0307, -0.0083, -0.0363], [-0.0523, 0.0633, 0.0746], [0.0339, 0.0914, 0.1746], [-0.0542, 0.1609, 0.2831], [0.1485, 0.0628, 0.1825], [-0.0094, 0.0275, -0.4885], [-0.1664, -0.0741, -0.1145], [0.1652, -0.168, 0.0779], [0.1181, 0.0513, -0.0581], [-0.1226, 0.1136, 0.3191], [-0.0937, 0.2595, 0.2404], [0.0231, 0.2017, 0.3526]]}

Relaxed:
{"atoms": ["C", "C", "C", "C", "O", "N", "C", "O", "C", "C", "O", "H", "H", "H", "H", "H", "H", "H"],
 "positions": [[-0.0201, -0.0063, -0.3883], [-0.039, -0.0359, -0.2731], [-0.0587, -0.0728, -0.1346], [0.0064, -0.2068, -0.0887], [0.0001, -0.321, -0.123], [0.0783, -0.1405, 0.0076], [0.0349, -0.0085, -0.0298], [-0.0391, 0.0604, 0.0702], [0.0352, 0.0955, 0.1778], [-0.0467, 0.169, 0.2791], [0.152, 0.0678, 0.1874], [-0.0042, 0.0192, -0.4901], [-0.163, -0.0657, -0.1044], [0.1535, -0.1692, 0.068], [0.1132, 0.0564, -0.0681], [-0.1229, 0.102, 0.3186], [-0.0975, 0.2529, 0.2321], [0.0175, 0.2033, 0.3593]]}

CSC(=O)/C=C/[C@H](O)S

Relaxed:
{"atoms": ["C", "S", "C", "O", "C", "C", "C", "O", "S", "H", "H", "H", "H", "H", "H", "H", "H"],
 "positions": [[0.2359, 0.0647, -0.2985], [0.1559, 0.1408, -0.1568], [0.0589, 0.0026, -0.1042], [0.0605, -0.1041, -0.1613], [-0.0227, 0.0329, 0.0156], [-0.1022, -0.0611, 0.0672], [-0.1865, -0.0413, 0.1882], [-0.1809, 0.0929, 0.2284], [-0.1361, -0.1571, 0.32], [0.3002, 0.1403, -0.3426], [0.2947, -0.0207, -0.2664], [0.161, 0.0323, -0.3702], [-0.0166, 0.1317, 0.0589], [-0.1062, -0.1589, 0.0209], [-0.2892, -0.0722, 0.1663], [-0.2197, 0.0989, 0.3159], [-0.0071, -0.1215, 0.3188]]}

37.4 kJ/mol higher:
{"atoms": ["C", "S", "C", "O", "C", "C", "C", "O", "S", "H", "H", "H", "H", "H", "H", "H", "H"],
 "positions": [[0.2337, 0.0639, -0.2947], [0.1543, 0.1421, -0.1601], [0.058, 0.0001, -0.1041], [0.0641, -0.103, -0.1598], [-0.0208, 0.0313, 0.0124], [-0.1027, -0.0602, 0.072], [-0.189, -0.0431, 0.189], [-0.1783, 0.0941, 0.2291], [-0.1382, -0.1576, 0.3186], [0.3032, 0.1379, -0.3423], [0.2962, -0.0195, -0.2645], [0.1591, 0.0326, -0.3719], [-0.0187, 0.1314, 0.0593], [-0.1054, -0.1591, 0.0217], [-0.2892, -0.0719, 0.1675], [-0.2181, 0.0962, 0.3117], [-0.007, -0.123, 0.3196]]}

N[C@H](CBr)B(O)O

19.4 kJ/mol higher:
{"atoms": ["N", "C", "C", "Br", "B", "O", "O", "H", "H", "H", "H", "H", "H", "H"],
 "positions": [[-0.0992, 0.1069, 0.0537], [-0.014, -0.0097, 0.0483], [0.1318, 0.0378, 0.0588], [0.1724, 0.1193, 0.2238], [-0.0319, -0.08, -0.0923], [-0.1004, -0.0152, -0.193], [0.0168, -0.2065, -0.1101], [-0.1965, 0.0775, 0.0802], [-0.0729, 0.1687, 0.1336], [-0.0286, -0.0761, 0.1345], [0.1542, 0.1103, -0.0195], [0.1988, -0.052, 0.0482], [-0.1255, 0.0704, -0.154], [0.0054, -0.2364, -0.1982]]}

Relaxed:
{"atoms": ["N", "C", "C", "Br", "B", "O", "O", "H", "H", "H", "H", "H", "H", "H"],
 "positions": [[-0.1024, 0.1065, 0.0549], [-0.0135, -0.0105, 0.0492], [0.1308, 0.0345, 0.055], [0.174, 0.1206, 0.2257], [-0.0344, -0.0825, -0.0914], [-0.0994, -0.017, -0.1906], [0.0166, -0.2069, -0.1108], [-0.1967, 0.0771, 0.0768], [-0.0737, 0.1678, 0.1304], [-0.0296, -0.0811, 0.1313], [0.153, 0.1095, -0.0204], [0.1992, -0.0492, 0.0468], [-0.1248, 0.0701, -0.157], [0.001, -0.2391, -0.1998]]}

Cl[C@H]1CC[C@H]1c1cccs1

40.1 kJ/mol higher:
{"atoms": ["Cl", "C", "C", "C", "C", "C", "C", "C", "C", "S", "H", "H", "H", "H", "H", "H", "H", "H", "H"],
 "positions": [[-0.192, -0.0744, -0.1798], [-0.1857, -0.0575, -0.0038], [-0.1163, -0.1673, 0.077], [-0.0667, -0.056, 0.1722], [-0.0903, 0.0482, 0.0595], [0.0313, 0.0799, -0.0206], [0.1508, 0.0135, -0.0282], [0.2314, 0.0757, -0.119], [0.1891, 0.1821, -0.1824], [0.0301, 0.2144, -0.128], [-0.2877, -0.0408, 0.0296], [-0.1788, -0.2466, 0.1171], [-0.0341, -0.2102, 0.0201], [0.0348, -0.0638, 0.2101], [-0.135, -0.0398, 0.2552], [-0.1406, 0.1402, 0.0891], [0.174, -0.074, 0.0306], [0.3405, 0.0342, -0.1406], [0.2354, 0.2457, -0.2558]]}

Relaxed:
{"atoms": ["Cl", "C", "C", "C", "C", "C", "C", "C", "C", "S", "H", "H", "H", "H", "H", "H", "H", "H", "H"],
 "positions": [[-0.192, -0.0744, -0.1798], [-0.1857, -0.0575, -0.0038], [-0.1163, -0.1673, 0.077], [-0.0667, -0.056, 0.1722], [-0.0903, 0.0482, 0.0595], [0.0313, 0.0799, -0.0206], [0.1508, 0.0135, -0.0282], [0.2413, 0.072, -0.121], [0.1891, 0.1821, -0.1824], [0.0301, 0.2144, -0.128], [-0.2877, -0.0408, 0.0296], [-0.1788, -0.2466, 0.1171], [-0.0341, -0.2102, 0.0201], [0.0348, -0.0638, 0.2101], [-0.135, -0.0398, 0.2552], [-0.1406, 0.1402, 0.0891], [0.174, -0.074, 0.0306], [0.3405, 0.0342, -0.1406], [0.2354, 0.2457, -0.2558]]}

COc1ccc(C=C=COC(C)=O)cc1

Relaxed:
{"atoms": ["C", "O", "C", "C", "C", "C", "C", "C", "C", "O", "C", "C", "O", "C", "C", "H", "H", "H", "H", "H", "H", "H", "H", "H", "H", "H", "H"],
 "positions": [[0.2403, -0.4566, 0.1969], [0.2062, -0.3229, 0.2281], [0.1288, -0.2568, 0.1383], [0.0824, -0.3111, 0.0191], [0.0036, -0.2328, -0.0653], [-0.0297, -0.1018, -0.0332], [-0.1127, -0.0233, -0.1253], [-0.1507, 0.1009, -0.1066], [-0.193, 0.2225, -0.0854], [-0.1183, 0.331, -0.1304], [-0.1681, 0.4543, -0.1016], [-0.0801, 0.5602, -0.1604], [-0.2688, 0.4728, -0.039], [0.0181, -0.0489, 0.0875], [0.0962, -0.1248, 0.172], [0.151, -0.5188, 0.1875], [0.2981, -0.462, 0.1045], [0.3007, -0.4922, 0.2796], [0.1061, -0.4123, -0.0093], [-0.0322, -0.2756, -0.1581], [-0.1439, -0.0735, -0.2164], [-0.2849, 0.2479, -0.0348], [0.0233, 0.5432, -0.1313], [-0.0853, 0.5546, -0.2689], [-0.1138, 0.6575, -0.1268], [-0.0068, 0.0529, 0.1143], [0.1334, -0.0848, 0.2651]]}

907.9 kJ/mol higher:
{"atoms": ["C", "O", "C", "C", "C", "C", "C", "C", "C", "O", "C", "C", "O", "C", "C", "H", "H", "H", "H", "H", "H", "H", "H", "H", "H", "H", "H"],
 "positions": [[0.2367, -0.4681, 0.1939], [0.2027, -0.3228, 0.2357], [0.1365, -0.2496, 0.153], [0.0664, -0.2929, 0.0279], [0.0022, -0.2196, -0.0789], [-0.0421, -0.0963, -0.0385], [-0.106, -0.0215, -0.1403], [-0.1593, 0.0963, -0.1021], [-0.2003, 0.2216, -0.0819], [-0.1177, 0.3182, -0.1319], [-0.1773, 0.4557, -0.0955], [-0.0723, 0.5718, -0.1635], [-0.2701, 0.4731, -0.035], [0.0199, -0.0588, 0.0953], [0.1077, -0.1368, 0.1829], [0.1558, -0.5181, 0.1955], [0.3128, -0.4534, 0.1001], [0.2975, -0.4893, 0.2794], [0.0909, -0.394, -0.008], [-0.022, -0.2689, -0.1459], [-0.1354, -0.072, -0.2051], [-0.268, 0.2455, -0.015], [0.0172, 0.5383, -0.1366], [-0.0725, 0.5612, -0.2645], [-0.1093, 0.653, -0.1115], [-0.0078, 0.0626, 0.1248], [0.139, -0.0831, 0.2592]]}